# Effects of one substituent, computed (isolated molecules)

## Length of the C=O bond

substituent: molecule, length of the C=O bond (Å)
H: CC(=O)CNC(C)=O, 1.220
formyl: CC(=O)CNC(=O)CC=O, 1.221
acetoxy: CC(=O)CNC(=O)COC(C)=O, 1.220
ethyl: CCCC(=O)NCC(C)=O, 1.221
amino: CC(=O)CNC(=O)CN, 1.222
methylthio: CSCC(=O)NCC(C)=O, 1.219
cyclopropyl: CC(=O)CNC(=O)CC1CC1, 1.221
methylsulfonyl: CC(=O)CNC(=O)CS(C)(=O)=O, 1.218
hydroxy: CC(=O)CNC(=O)CO, 1.223
tert-butyl: CC(=O)CNC(=O)CC(C)(C)C, 1.222
methoxy: COCC(=O)NCC(C)=O, 1.221
cyano: CC(=O)CNC(=O)CC#N, 1.217
benzyl: CC(=O)CNC(=O)CCc1ccccc1, 1.221
phenyl: CC(=O)CNC(=O)Cc1ccccc1, 1.218
trifluoromethyl: CC(=O)CNC(=O)CC(F)(F)F, 1.218
carboxy: CC(=O)CNC(=O)CC(=O)O, 1.232
ethynyl: C#CCC(=O)NCC(C)=O, 1.219
hydroxymethyl: CC(=O)CNC(=O)CCO, 1.218
vinyl: C=CCC(=O)NCC(C)=O, 1.220
4-methoxyphenyl: COc1ccc(CC(=O)NCC(C)=O)cc1, 1.221
dimethylamino: CC(=O)CNC(=O)CN(C)C, 1.218
aminomethyl: CC(=O)CNC(=O)CCN, 1.220
nitro: CC(=O)CNC(=O)C[N+](=O)[O-], 1.218
chloro: CC(=O)CNC(=O)CCl, 1.221
methoxycarbonyl: COC(=O)CC(=O)NCC(C)=O, 1.221
bromo: CC(=O)CNC(=O)CBr, 1.221
fluoro: CC(=O)CNC(=O)CF, 1.220
methyl: CCC(=O)NCC(C)=O, 1.221
acetamido: CC(=O)CNC(=O)CNC(C)=O, 1.219
trifluoromethoxy: CC(=O)CNC(=O)COC(F)(F)F, 1.219
mercapto: CC(=O)CNC(=O)CS, 1.221
carbamoyl: CC(=O)CNC(=O)CC(N)=O, 1.227
isopropyl: CC(=O)CNC(=O)CC(C)C, 1.222
acetyl: CC(=O)CNC(=O)CC(C)=O, 1.216

## Length of the C=S bond

substituent: molecule, length of the C=S bond (Å)
methoxymethyl: COCNC(N)=S, 1.659
phenyl: NC(=S)Nc1ccccc1, 1.662
trifluoromethyl: NC(=S)NC(F)(F)F, 1.648
trifluoromethoxy: NC(=S)NOC(F)(F)F, 1.646
ethynyl: C#CNC(N)=S, 1.652
hydroxymethyl: NC(=S)NCO, 1.664
dimethylamino: CN(C)NC(N)=S, 1.665
4-chlorophenyl: NC(=S)Nc1ccc(Cl)cc1, 1.660
mercapto: NC(=S)NS, 1.657
4-pyridyl: NC(=S)Nc1ccncc1, 1.656
fluoromethyl: NC(=S)NCF, 1.652
silyl: NC(=S)N[SiH3], 1.661
propargyl: C#CCNC(N)=S, 1.658
methoxycarbonyl: COC(=O)NC(N)=S, 1.654
propynyl: CC#CNC(N)=S, 1.655
difluoromethyl: NC(=S)NC(F)F, 1.652
isopropenyl: C=C(C)NC(N)=S, 1.661
amino: NNC(N)=S, 1.663
2-oxopropyl: CC(=O)CNC(N)=S, 1.663
carboxymethyl: NC(=S)NCC(=O)O, 1.661
4-aminophenyl: NC(=S)Nc1ccc(N)cc1, 1.664
fluoro: NC(=S)NF, 1.645
acetamido: CC(=O)NNC(N)=S, 1.656
hydroxy: NC(=S)NO, 1.652
H: NC(N)=S, 1.653
4-cyanophenyl: N#Cc1ccc(NC(N)=S)cc1, 1.656
4-fluorophenyl: NC(=S)Nc1ccc(F)cc1, 1.661
2-furyl: NC(=S)Nc1ccco1, 1.663
2-thienyl: NC(=S)Nc1cccs1, 1.660
chloro: NC(=S)NCl, 1.652
methylsulfonyl: CS(=O)(=O)NC(N)=S, 1.648
methylthio: CSNC(N)=S, 1.657
trimethylsilyl: C[Si](C)(C)NC(N)=S, 1.665
cyclobutyl: NC(=S)NC1CCC1, 1.664
aminomethyl: NCNC(N)=S, 1.661
acetoxy: CC(=O)ONC(N)=S, 1.649
tert-butyl: CC(C)(C)NC(N)=S, 1.663
acetyl: CC(=O)NC(N)=S, 1.654
formyl: NC(=S)NC=O, 1.651
cyano: N#CNC(N)=S, 1.644